Calculated enthalpies of isomers (gas phase, 298.15 K, ±0.011 eV)

**C12H17F2N2OP**

{"isomer": "CP(C)c1ncncc1O[C@H]1CC[C@H](C(F)F)C1", "enthalpy_above_the_lowest_of_these_ev": 0.034}
{"isomer": "CP(C)c1ncncc1O[C@H]1CC[C@@H](C(F)F)C1", "enthalpy_above_the_lowest_of_these_ev": 0.000}

**C8H11NO2**

{"isomer": "C[C@H](O)[C@H](O)c1ccncc1", "enthalpy_above_the_lowest_of_these_ev": 0.018}
{"isomer": "C[C@H](O)[C@@H](O)c1ccncc1", "enthalpy_above_the_lowest_of_these_ev": 0.000}